**Reaction enthalpies from bond strengths (computed, isolated molecules, 298.15 K, bond dissociation enthalpies in kJ/mol, from a machine-learned potential, ±2 kJ/mol)**

COCC=CC(=O)CBr + Cl → COCC=CC(=O)CCl + Br; broken C-Br in COCC=CC(=O)CBr 261, Cl-H in Cl 431; formed C-Cl in COCC=CC(=O)CCl 316, Br-H in Br 365; ΔH 692 - 681 = 11 kJ/mol